# Computed bond lengths and angles (isolated molecules, atoms numbered as in the SMILES, hydrogens last)

## C1C[C@H]2CCO[C@@H]3CCOCC[C@@]23C1

bond	length (Å)
C1-C2	1.554
C2-C3	1.518
C3-C4	1.512
C4-C5	1.551
C5-O6	1.425
O6-C7	1.420
C7-C8	1.511
C8-C9	1.533
C9-O10	1.421
O10-C11	1.419
C11-C12	1.529
C12-C13	1.536
C13-C14	1.537
C14-C1	1.555
C13-C3	1.540
C13-C7	1.547
C1-H15	1.089
C1-H16	1.088
C2-H17	1.089
C2-H18	1.091
C3-H19	1.095
C4-H20	1.090
C4-H21	1.091
C5-H22	1.088
C5-H23	1.095
C7-H24	1.097
C8-H25	1.090
C8-H26	1.092
C9-H27	1.089
C9-H28	1.093
C11-H29	1.090
C11-H30	1.096
C12-H31	1.092
C12-H32	1.093
C14-H33	1.091
C14-H34	1.088

angle	value (degrees)
C2-C1-C14	106.5
C1-C2-C3	101.9
C2-C3-C4	124.0
C2-C3-C13	103.9
C4-C3-C13	111.9
C3-C4-C5	106.3
C4-C5-O6	112.7
C5-O6-C7	110.3
O6-C7-C8	109.2
O6-C7-C13	111.0
C8-C7-C13	115.7
C7-C8-C9	111.1
C8-C9-O10	113.4
C9-O10-C11	114.3

## C1C[C@H]2CCO[C@H]3NC[C@]23C1

bond	length (Å)
C1-C2	1.547
C2-C3	1.525
C3-C4	1.555
C4-C5	1.542
C5-O6	1.436
O6-C7	1.395
C7-N8	1.459
N8-C9	1.508
C9-C10	1.549
C10-C11	1.538
C11-C1	1.550
C10-C3	1.516
C10-C7	1.507
C1-H12	1.089
C1-H13	1.089
C2-H14	1.091
C2-H15	1.091
C3-H16	1.092
C4-H17	1.092
C4-H18	1.091
C5-H19	1.087
C5-H20	1.097
C7-H21	1.106
N8-H22	1.013
C9-H23	1.094
C9-H24	1.087
C11-H25	1.088
C11-H26	1.087

angle	value (degrees)
C2-C1-C11	106.5
C1-C2-C3	104.1
C2-C3-C4	110.6
C2-C3-C10	104.5
C4-C3-C10	103.8
C3-C4-C5	116.6
C4-C5-O6	114.8
C5-O6-C7	103.5
O6-C7-N8	124.1
O6-C7-C10	115.4
N8-C7-C10	89.7
C7-N8-C9	86.1
N8-C9-C10	86.3
C9-C10-C11	110.8

## C1C[C@H]2CCOC[C@H]2[C@@H](CC[C@H]2NCCO2)C1

bond	length (Å)
C1-C2	1.523
C2-C3	1.529
C3-C4	1.529
C4-C5	1.519
C5-O6	1.416
O6-C7	1.418
C7-C8	1.526
C8-C9	1.537
C9-C10	1.528
C10-C11	1.522
C11-C12	1.508
C12-N13	1.443
N13-C14	1.463
C14-C15	1.541
C15-O16	1.426
C9-C17	1.529
C17-C1	1.523
C8-C3	1.538
O16-C12	1.435
C1-H18	1.091
C1-H19	1.094
C2-H20	1.093
C2-H21	1.092
C3-H22	1.096
C4-H23	1.092
C4-H24	1.093
C5-H25	1.097
C5-H26	1.088
C7-H27	1.097
C7-H28	1.088
C8-H29	1.095
C9-H30	1.098
C10-H31	1.092
C10-H32	1.094
C11-H33	1.093
C11-H34	1.093
C12-H35	1.097
N13-H36	1.015
C14-H37	1.086
C14-H38	1.089
C15-H39	1.091
C15-H40	1.090
C17-H41	1.092
C17-H42	1.094

angle	value (degrees)
C2-C1-C17	110.7
C1-C2-C3	111.3
C2-C3-C4	112.4
C2-C3-C8	112.2
C4-C3-C8	109.3
C3-C4-C5	111.5
C4-C5-O6	111.3
C5-O6-C7	111.2
O6-C7-C8	111.3
C7-C8-C9	113.7
C7-C8-C3	110.4
C9-C8-C3	111.4
C8-C9-C10	113.4
C8-C9-C17	111.8